## Deprotonation enthalpies (calculated, isolated molecules, 298.15 K, machine-learned potential, ±0.5 kcal/mol)

### C#CCC(=O)COC(C)=O

ion formed              atom  deprotonation enthalpy (kcal/mol)
C#C[CH-]C(=O)COC(C)=O   C     343.2
C#CCC(=O)[CH-]OC(C)=O   C     352.6
C#CCC(=O)COC([CH2-])=O  C     359.5
[C-]#CCC(=O)COC(C)=O    C     368.0

### CCCC(=O)OCC#N

ion formed         atom  deprotonation enthalpy (kcal/mol)
CC[CH-]C(=O)OCC#N  C     358.6
CCCC(=O)O[CH-]C#N  C     364.1